## Computed bond dissociation enthalpies (isolated molecules, 298.15 K, ±0.5 kcal/mol)

### CC(=O)Oc1cc(F)[nH]n1

bond	radicals formed	bond dissociation enthalpy (kcal/mol)
C-O	acetyl radical (C[C]=O) + [O]c1cc(F)[nH]n1	74.4
C-C	methyl radical ([CH3]) + O=[C]Oc1cc(F)[nH]n1	94.5
N-H	CC(=O)OC1=N[N]C(F)=C1 + hydrogen atom ([H])	97.3
C-H	[CH2]C(=O)Oc1cc(F)[nH]n1 + hydrogen atom ([H])	98.3
C-O	CC([O])=O + Fc1c[c]n[nH]1	103.7
C-H	CC(=O)Oc1[c]c(F)[nH]n1 + hydrogen atom ([H])	122.3
C-F	CC(=O)Oc1c[c][nH]n1 + fluorine atom ([F])	128.1

### CSc1nccnc1[N+](=O)[O-]

bond	radicals formed	bond dissociation enthalpy (kcal/mol)
C-N	CSc1[c]nccn1 + O=[N+][O-]	62.1
C-S	methyl radical ([CH3]) + O=[N+]([O-])c1nccnc1[S]	73.8
C-S	C[S] + O=[N+]([O-])c1[c]nccn1	85.0
C-H	[CH2]Sc1nccnc1[N+](=O)[O-] + hydrogen atom ([H])	95.6
C-H	CSc1n[c]cnc1[N+](=O)[O-] + hydrogen atom ([H])	108.2
C-H	CSc1nc[c]nc1[N+](=O)[O-] + hydrogen atom ([H])	109.9

### CC(=O)Oc1ccc(Cl)[nH]1

bond	radicals formed	bond dissociation enthalpy (kcal/mol)
C-O	acetyl radical (C[C]=O) + [O]c1ccc(Cl)[nH]1	57.3
N-H	CC(=O)OC1=CC=C(Cl)[N]1 + hydrogen atom ([H])	83.6
C-C	methyl radical ([CH3]) + O=[C]Oc1ccc(Cl)[nH]1	96.2
C-H	[CH2]C(=O)Oc1ccc(Cl)[nH]1 + hydrogen atom ([H])	97.9
C-Cl	CC(=O)Oc1cc[c][nH]1 + chlorine atom ([Cl])	101.5
C-O	CC([O])=O + Clc1cc[c][nH]1	105.9
C-H	CC(=O)Oc1c[c]c(Cl)[nH]1 + hydrogen atom ([H])	120.9
C-H	CC(=O)Oc1[c]cc(Cl)[nH]1 + hydrogen atom ([H])	120.9

### COCC=CC(C=O)[N+](=O)[O-]

bond	radicals formed	bond dissociation enthalpy (kcal/mol)
C-N	COCC=C[CH]C=O + O=[N+][O-]	36.9
C-C	COCC=C[CH][N+](=O)[O-] + formyl radical ([CH]=O)	62.9
C-O	methoxy radical (C[O]) + [CH2]C=CC(C=O)[N+](=O)[O-]	70.9
C-H	COCC=C[C](C=O)[N+](=O)[O-] + hydrogen atom ([H])	79.1
C-H	CO[CH]C=CC(C=O)[N+](=O)[O-] + hydrogen atom ([H])	79.5
C-O	methyl radical ([CH3]) + [O]CC=CC(C=O)[N+](=O)[O-]	84.7
C-H	COCC=CC([C]=O)[N+](=O)[O-] + hydrogen atom ([H])	90.9
C-C	[CH]=CCOC + O=C[CH][N+](=O)[O-]	95.8
C-H	[CH2]OCC=CC(C=O)[N+](=O)[O-] + hydrogen atom ([H])	97.7
C-C	[CH2]OC + [CH]=CC(C=O)[N+](=O)[O-]	99.6
C-H	COC[C]=CC(C=O)[N+](=O)[O-] + hydrogen atom ([H])	110.2
C-H	COCC=[C]C(C=O)[N+](=O)[O-] + hydrogen atom ([H])	111.5

### CS(=O)CC(=O)N=[N+]=[N-]

bond	radicals formed	bond dissociation enthalpy (kcal/mol)
C-S	C[S]=O + [CH2]C(=O)N=[N+]=[N-]	46.7
C-S	methyl radical ([CH3]) + [N-]=[N+]=NC(=O)C[S]=O	55.7
C-N	CS(=O)C[C]=O + [N]=[N+]=[N-]	77.9
C-C	[CH2]S(C)=O + [N-]=[N+]=N[C]=O	87.2
C-H	CS(=O)[CH]C(=O)N=[N+]=[N-] + hydrogen atom ([H])	93.7
C-H	[CH2]S(=O)CC(=O)N=[N+]=[N-] + hydrogen atom ([H])	102.1

### Clc1nccc(C2CC2)n1

bond	radicals formed	bond dissociation enthalpy (kcal/mol)
C-Cl	chlorine atom ([Cl]) + [c]1nccc(C2CC2)n1	93.5
C-H	Clc1nccc([C]2CC2)n1 + hydrogen atom ([H])	102.5
C-H	Clc1n[c]cc(C2CC2)n1 + hydrogen atom ([H])	107.7
C-H	Clc1nccc(C2[CH]C2)n1 + hydrogen atom ([H])	109.3
C-C	Clc1n[c]ccn1 + [CH]1CC1	113.0
C-H	Clc1nc[c]c(C2CC2)n1 + hydrogen atom ([H])	115.2